Conformers, computed (isolated molecules, atoms numbered as in the SMILES, hydrogens last, ±0.4 kJ/mol)

O=C(NCC(F)(F)F)OC[N+](=O)[O-]

conformer: shape | relative energy (kJ/mol)
1: O1-C2-N3-C4 3°; C2-N3-C4-C5 106°; N3-C4-C5-F6 179°; O1-C2-O9-C10 9°; C2-O9-C10-N11 80° | 0.0
2: O1-C2-N3-C4 -8°; C2-N3-C4-C5 -100°; N3-C4-C5-F6 -178°; O1-C2-O9-C10 10°; C2-O9-C10-N11 80° | 1.7
3: O1-C2-N3-C4 179°; C2-N3-C4-C5 -96°; N3-C4-C5-F6 60°; O1-C2-O9-C10 9°; C2-O9-C10-N11 81° | 7.0

O=C(NCC(F)(F)F)OCc1ccccc1

1: O1-C2-N3-C4 -8°; C2-N3-C4-C5 -101°; N3-C4-C5-F6 -60°; O1-C2-O9-C10 -5°; C2-O9-C10-C11 -85° | 0.0
2: O1-C2-N3-C4 -9°; C2-N3-C4-C5 -98°; N3-C4-C5-F6 -180°; O1-C2-O9-C10 5°; C2-O9-C10-C11 89° | 0.2
3: O1-C2-N3-C4 10°; C2-N3-C4-C5 99°; N3-C4-C5-F6 179°; O1-C2-O9-C10 -5°; C2-O9-C10-C11 -83° | 0.4
4: O1-C2-N3-C4 10°; C2-N3-C4-C5 99°; N3-C4-C5-F6 -61°; O1-C2-O9-C10 0°; C2-O9-C10-C11 177° | 3.4

O=C(NCC1CC1)OCBr

1: O1-C2-N3-C4 8°; C2-N3-C4-C5 89°; N3-C4-C5-C6 -149°; O1-C2-O8-C9 -10°; C2-O8-C9-Br10 -85° | 0.0
2: O1-C2-N3-C4 7°; C2-N3-C4-C5 92°; N3-C4-C5-C6 -150°; O1-C2-O8-C9 9°; C2-O8-C9-Br10 86° | 0.7
3: O1-C2-N3-C4 170°; C2-N3-C4-C5 171°; N3-C4-C5-C6 79°; O1-C2-O8-C9 -6°; C2-O8-C9-Br10 -87° | 7.7
4: O1-C2-N3-C4 11°; C2-N3-C4-C5 87°; N3-C4-C5-C6 151°; O1-C2-O8-C9 1°; C2-O8-C9-Br10 -179° | 11.6
5: O1-C2-N3-C4 4°; C2-N3-C4-C5 -148°; N3-C4-C5-C6 -80°; O1-C2-O8-C9 1°; C2-O8-C9-Br10 180° | 11.9

O=C(NCC1CC1)OCC(F)(F)F

1: O1-C2-N3-C4 10°; C2-N3-C4-C5 90°; N3-C4-C5-C6 -79°; O1-C2-O8-C9 -5°; C2-O8-C9-C10 -102° | 0.0
2: O1-C2-N3-C4 -5°; C2-N3-C4-C5 -90°; N3-C4-C5-C6 151°; O1-C2-O8-C9 -6°; C2-O8-C9-C10 -103° | 0.6
3: O1-C2-N3-C4 9°; C2-N3-C4-C5 91°; N3-C4-C5-C6 -150°; O1-C2-O8-C9 2°; C2-O8-C9-C10 -177° | 0.9
4: O1-C2-N3-C4 11°; C2-N3-C4-C5 87°; N3-C4-C5-C6 151°; O1-C2-O8-C9 1°; C2-O8-C9-C10 -178° | 1.5
5: O1-C2-N3-C4 -8°; C2-N3-C4-C5 165°; N3-C4-C5-C6 80°; O1-C2-O8-C9 0°; C2-O8-C9-C10 179° | 2.0

O=C(NCC1CC1)OCCc1ccccc1

1: O1-C2-N3-C4 -18°; C2-N3-C4-C5 -76°; N3-C4-C5-C6 -154°; O1-C2-O8-C9 11°; C2-O8-C9-C10 104° | 0.0
2: O1-C2-N3-C4 1°; C2-N3-C4-C5 -95°; N3-C4-C5-C6 45°; O1-C2-O8-C9 9°; C2-O8-C9-C10 77° | 3.0
3: O1-C2-N3-C4 15°; C2-N3-C4-C5 84°; N3-C4-C5-C6 83°; O1-C2-O8-C9 5°; C2-O8-C9-C10 80° | 3.3
4: O1-C2-N3-C4 13°; C2-N3-C4-C5 84°; N3-C4-C5-C6 151°; O1-C2-O8-C9 0°; C2-O8-C9-C10 -174° | 5.0
5: O1-C2-N3-C4 -9°; C2-N3-C4-C5 166°; N3-C4-C5-C6 150°; O1-C2-O8-C9 0°; C2-O8-C9-C10 180° | 6.1

O=C(NCCO)OCC1CC1

1: O1-C2-N3-C4 -10°; C2-N3-C4-C5 68°; N3-C4-C5-O6 -85°; C4-C5-O6-H17 46°; O1-C2-O7-C8 -3°; hydrogen bond O6-H···O1 1.87 Å | 0.0
2: O1-C2-N3-C4 -7°; C2-N3-C4-C5 84°; N3-C4-C5-O6 61°; C4-C5-O6-H17 -65°; O1-C2-O7-C8 3° | 2.1
3: O1-C2-N3-C4 -7°; C2-N3-C4-C5 84°; N3-C4-C5-O6 61°; C4-C5-O6-H17 -66°; O1-C2-O7-C8 2° | 2.8
4: O1-C2-N3-C4 8°; C2-N3-C4-C5 -143°; N3-C4-C5-O6 -60°; C4-C5-O6-H17 175°; O1-C2-O7-C8 1° | 5.0